Reaction energies (calculated, isolated molecules, 298.15 K, ±0.6 kcal/mol):

reaction	type	ΔH (kcal/mol)	Gibbs energy of reaction (kcal/mol)
CSC=C(N)CO + water, O -> CSCC(N)(O)CO	reverse of the loss of water	-11.2	1.2
CS(=O)CC(N)(O)CO + water, O -> CSCC(N)(O)CO + hydrogen peroxide, OO	reverse of the oxidation of the sulfur atom with hydrogen peroxide	55.3	53.2
ClC1CC=NO1 + hydrogen chloride, Cl -> C1=NOCC1 + chlorine, ClCl	reverse of the chlorination of a saturated carbon	32.5	31.8
C1CNOC1 -> C1=NOCC1 + hydrogen, [H][H]	reverse of the hydrogenation of the C=N bond	11.2	2.4
COc1nnc(S)cc1[N+](=O)[O-] + water, O -> COc1ccc(S)nn1 + nitric acid, O[N+](=O)[O-]	reverse of the nitration of the aromatic ring with nitric acid	20.7	19.6
COc1nnc(S)cc1Cl + hydrogen chloride, Cl -> COc1ccc(S)nn1 + chlorine, ClCl	reverse of the chlorination of the aromatic ring	26.8	26.3
COC(C)(O)C(C#N)CCN -> CC(=O)C(C#N)CCN + methanol, CO	reverse of the addition of methanol to the carbonyl group	8.1	-4.7
N#CC(CCN)C(=O)CCl + hydrogen chloride, Cl -> CC(=O)C(C#N)CCN + chlorine, ClCl	reverse of the chlorination of a saturated carbon	24.1	23.3